Computed reaction enthalpies from bond strengths (gas phase, 298.15 K, bond dissociation enthalpies in kJ/mol, ±1.9 kJ/mol)

COCCCF + ClCl (chlorine) → COCCl + FCCCl; broken C-C in COCCCF 369, Cl-Cl in ClCl (chlorine) 242; formed C-Cl in COCCl 349, C-Cl in FCCCl 352; ΔH 611 - 701 = -90 kJ/mol